Interaction energies (calculated, isolated molecules, molecules kept rigid in the shapes that they have in contact, zero with the same shapes far apart, ±0.4 kJ/mol):

O=CCO[SiH3] and CC#N, O···C

distance (Å): energy (kJ/mol)
2.74: -13.9
2.94: -21.5
3.14: -23.3
3.34: -22.3
3.54: -20.0
3.84: -16.3
4.14: -12.9
4.64: -8.7
5.14: -6.1
6.14: -3.2
7.14: -1.9
9.14: -0.8

C=CCCBr and O, Br···H

2.25: -8.4
2.45: -17.1
2.65: -19.0
2.85: -17.9
3.05: -15.7
3.35: -12.1
3.65: -9.1
4.15: -5.6
4.65: -3.6
5.65: -1.6
6.65: -0.9
8.65: -0.4

NC(=S)NCF and FC(F)F, S···H

2.35: -9.9
2.55: -21.5
2.75: -24.1
2.95: -22.7
3.15: -20.0
3.45: -15.6
3.75: -11.9
4.25: -7.5
4.75: -4.9
5.75: -2.3
6.75: -1.3
8.75: -0.5

C=NCSC and COC=O, S···C

3.13: -7.9
3.33: -17.5
3.53: -19.7
3.73: -18.5
3.93: -16.1
4.23: -12.1
4.53: -8.8
5.03: -5.0
5.53: -2.8
6.53: -0.9
7.53: -0.3
9.53: 0.0